# Enthalpies of isomers of C11H11NO4S, calculated (gas phase, 298.15 K, ±3 kJ/mol)

isomer: relative enthalpy (kJ/mol)
CC(=O)Oc1c[nH]c2cc(S(C)(=O)=O)ccc12: 10.3
CC(=O)Oc1ccc2c(S(C)(=O)=O)c[nH]c2c1: 0.0
CC(=O)Nc1cc2ccc(S(C)(=O)=O)cc2o1: 10.2